**Computed acidities (gas phase, 298.15 K, ±0.02 eV)**

**N#CC1C=CNC=C1**

| ion formed | atom | deprotonation enthalpy (eV) |
| --- | --- | --- |
| N#CC1C=C[N-]C=C1 | N | 15.199 |
| N#C[C-]1C=CNC=C1 | C | 15.470 |

**C=Cc1ccc(C(C)=O)nn1**

| ion formed | atom | deprotonation enthalpy (eV) |
| --- | --- | --- |
| C=Cc1ccc(C([CH2-])=O)nn1 | C | 15.473 |

**OCCC=CCCc1ccccc1**

| ion formed | atom | deprotonation enthalpy (eV) |
| --- | --- | --- |
| [O-]CCC=CCCc1ccccc1 | O | 15.979 |